Tautomers, computed (isolated molecules, 298.15 K, machine-learned potential, ±0.02 eV)

tautomer A	tautomer B	ΔH (A to B) (eV)	ΔG (A to B) (eV)
NCC=Cc1cccc(S)c1	NCC=CC1=CC=CC(=S)C1	0.928	0.950
NC(O)C(=O)NCC1CO1	NC(=O)C(O)NCC1CO1	0.121	0.152
NC(O)C(=O)NCC1CO1	NC(O)=C(O)NCC1CO1	1.209	1.199
NC(O)C(=O)NCC1CO1	NC(O)C(O)=NCC1CO1	0.600	0.610
NC(O)C(=O)NCC1CO1	N=C(O)C(O)NCC1CO1	0.618	0.649
CC(=O)C1CCCC(F)N1	C=C(O)C1CCCC(F)N1	0.450	0.476
CC(=O)C1CCCC(F)N1	CC(O)=C1CCCC(F)N1	0.408	0.390
C=CCCC(C(=O)O)c1ccc(Cl)cc1	C=CCCC(=C(O)O)c1ccc(Cl)cc1	0.942	0.929
CC(C)c1cc(CO)[nH]n1	CC(C)c1cc(CO)n[nH]1	-0.006	-0.008
CC(=O)NCC=Cc1cccc(C=O)c1	C=C(O)NCC=Cc1cccc(C=O)c1	1.063	1.096
CC(=O)NCC=Cc1cccc(C=O)c1	CC(O)=NCC=Cc1cccc(C=O)c1	0.555	0.575
NC(=O)c1ccc(C(N)=O)cc1	N=C(O)c1ccc(C(N)=O)cc1	0.497	0.507
NC(=O)c1ccc(C(N)=O)cc1	N=C(O)c1ccc(C(=N)O)cc1	0.993	1.035
NCC=C(O)CN	NC=C(O)CCN	-0.092	-0.081
NCC=C(O)CN	N=CC(O)CCN	0.025	0.016
NCC=C(O)CN	NCCC(=O)CN	-0.332	-0.380